## Reaction enthalpies from bond strengths (calculated, gas phase, 298.15 K, bond dissociation enthalpies in kJ/mol, from a machine-learned potential, ±2 kJ/mol)

CP(C)CCN + hydrogen peroxide (OO) → water (O) + CP(C)CC(N)O: ΔH -299.7 kJ/mol
  broken: H-C in CP(C)CCN 377.6, O-O in hydrogen peroxide (OO) 209.5
  formed: H-O in water (O) 496.4, C-O in CP(C)CC(N)O 390.4

CC(=O)c1ccc([N+](=O)[O-])cn1 + bromine (BrBr) → CC(=O)c1ncc([N+](=O)[O-])cc1Br + hydrogen bromide (Br): ΔH -13.3 kJ/mol
  broken: C-H in CC(=O)c1ccc([N+](=O)[O-])cn1 484.4, Br-Br in bromine (BrBr) 192.5
  formed: C-Br in CC(=O)c1ncc([N+](=O)[O-])cc1Br 325.5, H-Br in hydrogen bromide (Br) 364.7

CC(=O)Nc1cccc(S)n1 + hydrogen bromide (Br) → CC(=O)Br + Nc1cccc(S)n1: ΔH 40.9 kJ/mol
  broken: C-N in CC(=O)Nc1cccc(S)n1 362.0, Br-H in hydrogen bromide (Br) 364.7
  formed: C-Br in CC(=O)Br 290.0, N-H in Nc1cccc(S)n1 395.8